## Bonds broken and formed, calculated (gas phase, 298.15 K, bond dissociation enthalpies in kcal/mol, from a machine-learned potential, ±0.5 kcal/mol)

COc1cnc(N(C)C)nc1 + hydrogen ([H][H]) -> dimethylamine (CNC) + COc1cncnc1
Broken: N-C in COc1cnc(N(C)C)nc1 101.3, H-H in hydrogen ([H][H]) 104.1
Formed: N-H in dimethylamine (CNC) 93.8, C-H in COc1cncnc1 110.0
ΔH = 205.4 - 203.8 = 1.6 kcal/mol